Distorted molecules, calculated positions (Å) and forces (kcal/mol/Å, ±0.2). Atoms in the order of the SMILES, hydrogens last

CSCC#C[N+](=O)[O-]:

Energy above the relaxed shape: 199.2 kcal/mol

Positions:
C1 -0.726 1.102 1.847
S2 0.687 1.209 1.641
C3 1.136 -0.788 1.065
C4 0.639 -0.623 -0.448
C5 0.276 -0.539 -1.694
N6 -0.179 -0.453 -2.793
O7 -1.235 -0.106 -3.005
O8 0.713 -0.868 -3.918
H9 -1.301 2.055 1.926
H10 -1.308 1.108 0.467
H11 -1.378 0.279 1.989
H12 0.271 -1.346 1.544
H13 2.059 -0.837 1.140

Forces:
C1 -414.9 10.0 -75.1
S2 404.5 -28.9 -27.4
C3 -285.1 88.6 -90.1
C4 -7.3 -8.0 -72.9
C5 163.8 -34.3 388.0
N6 110.4 -61.8 -297.2
O7 -177.0 59.2 -40.6
O8 -56.8 29.6 94.6
H9 13.7 -11.6 15.6
H10 10.0 -1.0 45.5
H11 -0.6 -21.0 35.7
H12 45.9 8.0 -1.1
H13 193.2 -28.8 25.0

COc1ccc([C@H]2CC(=O)NC2=O)cc1:

Energy above the relaxed shape: 30.3 kcal/mol

Positions:
C1 0.127 4.559 0.709
O2 -0.329 3.399 1.379
C3 -0.137 2.212 0.749
C4 -0.604 1.084 1.431
C5 -0.453 -0.171 0.875
C6 0.165 -0.339 -0.370
C7 0.322 -1.714 -0.968
C8 1.015 -2.735 -0.050
C9 -0.014 -3.814 0.225
O10 0.101 -4.780 0.933
N11 -1.146 -3.494 -0.505
C12 -1.149 -2.283 -1.343
O13 -1.902 -1.910 -1.988
C14 0.615 0.788 -1.037
C15 0.474 2.064 -0.490
H16 -0.112 5.393 1.361
H17 1.206 4.523 0.547
H18 -0.380 4.687 -0.248
H19 -1.083 1.220 2.390
H20 -0.825 -1.032 1.417
H21 0.832 -1.624 -1.925
H22 1.883 -3.201 -0.513
H23 1.335 -2.303 0.894
H24 -1.968 -4.075 -0.512
H25 1.087 0.683 -2.006
H26 0.841 2.918 -1.038

Forces:
C1 0.5 -0.2 1.1
O2 0.1 1.3 0.0
C3 0.2 -0.6 -0.2
C4 -0.4 0.4 0.4
C5 0.0 0.1 0.1
C6 1.8 -2.8 -0.9
C7 -18.2 9.6 -13.9
C8 -10.2 -0.7 -5.4
C9 -10.2 12.9 -14.0
O10 1.5 -4.1 3.7
N11 -24.9 11.7 -20.5
C12 346.5 -163.1 289.6
O13 -289.8 138.0 -243.8
C14 -0.2 1.2 -0.2
C15 -0.7 0.4 0.5
H16 0.0 -0.2 -0.2
H17 -0.2 -0.1 0.0
H18 -0.4 0.0 -0.6
H19 0.3 0.0 -0.4
H20 0.3 -0.1 -0.1
H21 2.8 1.0 -0.3
H22 -0.6 0.5 -0.6
H23 -0.2 1.0 0.4
H24 1.6 -6.6 5.2
H25 0.3 -0.1 0.3
H26 0.2 0.4 -0.3